**Effects of one substituent, calculated (gas phase, 298.15 K, ±0.6 kcal/mol)**

Bond dissociation enthalpy:

substituent: molecule; product; bond dissociation enthalpy (kcal/mol)
- ethynyl: C#CCOCc1ccccc1; C#C[CH]OCc1ccccc1 + [H]; 85.0
- carboxy: O=C(O)COCc1ccccc1; O=C(O)[CH]OCc1ccccc1 + [H]; 88.3
- nitro: O=[N+]([O-])COCc1ccccc1; O=[N+]([O-])[CH]OCc1ccccc1 + [H]; 93.3
- cyclopropyl: c1ccc(COCC2CC2)cc1; [CH](OCc1ccccc1)C1CC1 + [H]; 94.2
- aminomethyl: NCCOCc1ccccc1; NC[CH]OCc1ccccc1 + [H]; 95.6
- ethyl: CCCOCc1ccccc1; CC[CH]OCc1ccccc1 + [H]; 95.6
- H: COCc1ccccc1; [CH2]OCc1ccccc1 + [H]; 96.5
- methylsulfonyl: CS(=O)(=O)COCc1ccccc1; CS(=O)(=O)[CH]OCc1ccccc1 + [H]; 97.1
- methoxy: COCOCc1ccccc1; CO[CH]OCc1ccccc1 + [H]; 97.4
- bromo: BrCOCc1ccccc1; Br[CH]OCc1ccccc1 + [H]; 98.1
- fluoro: FCOCc1ccccc1; F[CH]OCc1ccccc1 + [H]; 99.5
- acetoxy: CC(=O)OCOCc1ccccc1; CC(=O)O[CH]OCc1ccccc1 + [H]; 100.0

Deprotonation enthalpy:

substituent: molecule; product; deprotonation enthalpy (kcal/mol)
- nitro: CSCNS(=O)(=O)c1cccc([N+](=O)[O-])c1; CSC[N-]S(=O)(=O)c1cccc([N+](=O)[O-])c1; 328.3
- cyano: CSCNS(=O)(=O)c1cccc(C#N)c1; CSC[N-]S(=O)(=O)c1cccc(C#N)c1; 329.6
- carbamoyl: CSCNS(=O)(=O)c1cccc(C(N)=O)c1; CSC[N-]S(=O)(=O)c1cccc(C(N)=O)c1; 333.0
- ethynyl: C#Cc1cccc(S(=O)(=O)NCSC)c1; C#Cc1cccc(S(=O)(=O)[N-]CSC)c1; 335.4
- acetamido: CSCNS(=O)(=O)c1cccc(NC(C)=O)c1; CSC[N-]S(=O)(=O)c1cccc(NC(C)=O)c1; 335.4
- hydroxymethyl: CSCNS(=O)(=O)c1cccc(CO)c1; CSC[N-]S(=O)(=O)c1cccc(CO)c1; 335.7
- hydroxy: CSCNS(=O)(=O)c1cccc(O)c1; CSC[N-]S(=O)(=O)c1cccc(O)c1; 336.5
- acetoxy: CSCNS(=O)(=O)c1cccc(OC(C)=O)c1; CSC[N-]S(=O)(=O)c1cccc(OC(C)=O)c1; 337.0
- vinyl: C=Cc1cccc(S(=O)(=O)NCSC)c1; C=Cc1cccc(S(=O)(=O)[N-]CSC)c1; 337.0
- methoxy: COc1cccc(S(=O)(=O)NCSC)c1; COc1cccc(S(=O)(=O)[N-]CSC)c1; 337.5
- amino: CSCNS(=O)(=O)c1cccc(N)c1; CSC[N-]S(=O)(=O)c1cccc(N)c1; 339.5
- dimethylamino: CSCNS(=O)(=O)c1cccc(N(C)C)c1; CSC[N-]S(=O)(=O)c1cccc(N(C)C)c1; 340.2